Conformers (calculated, gas phase, atoms numbered as in the SMILES, hydrogens last, ±0.1 kcal/mol):

**C=Cc1cc(C(=O)O)c(C)cc1OC**

conformer: shape | ΔE (kcal/mol)
- 1: C1-C2-C3-C4 -22°; C4-C5-C6-O7 -178°; C5-C6-O8-H19 -180°; C11-C12-O13-C14 -2° | 0.00
- 2: C1-C2-C3-C4 -22°; C4-C5-C6-O7 3°; C5-C6-O8-H19 180°; C11-C12-O13-C14 -2° | 1.16
- 3: C1-C2-C3-C4 25°; C4-C5-C6-O7 -4°; C5-C6-O8-H19 180°; C11-C12-O13-C14 -100° | 4.20
- 4: C1-C2-C3-C4 25°; C4-C5-C6-O7 146°; C5-C6-O8-H19 -8°; C11-C12-O13-C14 1° | 5.60

**C=Cc1cc(C(=O)O[C@H]2CCO[C@@H](C=C)[C@@H]2Cl)c(NO)cc1N**

- 1: C1-C2-C3-C4 35°; C4-C5-C6-O7 -173°; C5-C6-O8-C9 180°; C6-O8-C9-C10 86°; O12-C13-C14-C15 -126°; O8 on C9 equatorial; C14 on C13 equatorial; Cl17 on C16 equatorial; hydrogen bond N19-H···O7 1.95 Å | 0.00
- 2: C1-C2-C3-C4 -34°; C4-C5-C6-O7 -18°; C5-C6-O8-C9 178°; C6-O8-C9-C10 81°; O12-C13-C14-C15 -126°; O8 on C9 equatorial; C14 on C13 equatorial; Cl17 on C16 equatorial | 2.33
- 3: C1-C2-C3-C4 34°; C4-C5-C6-O7 -22°; C5-C6-O8-C9 179°; C6-O8-C9-C10 79°; O12-C13-C14-C15 -126°; O8 on C9 equatorial; C14 on C13 equatorial; Cl17 on C16 equatorial | 2.35

**C=Cc1cc(C(C)(C)CC)c2cc(C)c(C(F)(F)F)cc2c1**

- 1: C1-C2-C3-C4 2°; C4-C5-C6-C7 0°; C5-C6-C9-C10 -48°; C13-C15-C16-F17 -62° | 0.00
- 2: C1-C2-C3-C4 162°; C4-C5-C6-C7 -118°; C5-C6-C9-C10 -48°; C13-C15-C16-F17 -58° | 0.80
- 3: C1-C2-C3-C4 0°; C4-C5-C6-C7 -118°; C5-C6-C9-C10 165°; C13-C15-C16-F17 -57° | 1.20

**C=Cc1cc([C@](C)(S)c2nnc(B(O)OCS)nc2C#CC)no1**

- 1: C1-C2-C3-C4 179°; C4-C5-C6-C7 -71°; C5-C6-S8-H32 -48°; C5-C6-C9-N10 -128°; N11-C12-B13-O14 -2°; hydrogen bond O14-H···N11 2.23 Å | 0.00
- 2: C1-C2-C3-C4 179°; C4-C5-C6-C7 -69°; C5-C6-S8-H32 -45°; C5-C6-C9-N10 -127°; N11-C12-B13-O14 -1°; hydrogen bond O14-H···N11 2.17 Å | 1.11
- 3: C1-C2-C3-C4 -178°; C4-C5-C6-C7 29°; C5-C6-S8-H32 -72°; C5-C6-C9-N10 122°; N11-C12-B13-O14 -179°; hydrogen bond O14-H···N18 2.23 Å | 4.72
- 4: C1-C2-C3-C4 -178°; C4-C5-C6-C7 -170°; C5-C6-S8-H32 55°; C5-C6-C9-N10 128°; N11-C12-B13-O14 14° | 6.06
- 5: C1-C2-C3-C4 180°; C4-C5-C6-C7 -73°; C5-C6-S8-H32 177°; C5-C6-C9-N10 -131°; N11-C12-B13-O14 156° | 6.48

**C=Cc1cc([C@H](C)[C@]2(S(N)(=O)=O)C[C@H]3[C@H](SCO[C@@H]3F)[C@@H]2Cl)sn1**

- 1: C1-C2-C3-C4 1°; C4-C5-C6-C7 -112°; C5-C6-C8-S9 90°; C6-C8-S9-N10 75°; C8-S9-N10-H33 -102°; C13 on C14 axial; C21 on C15 equatorial; F20 on C19 axial | 0.00
- 2: C1-C2-C3-C4 -1°; C4-C5-C6-C7 -115°; C5-C6-C8-S9 95°; C6-C8-S9-N10 -169°; C8-S9-N10-H33 110°; C13 on C14 axial; C21 on C15 equatorial; F20 on C19 axial | 1.10
- 3: C1-C2-C3-C4 -1°; C4-C5-C6-C7 -112°; C5-C6-C8-S9 98°; C6-C8-S9-N10 -50°; C8-S9-N10-H33 -111°; C13 on C14 axial; C21 on C15 equatorial; F20 on C19 axial | 1.39
- 4: C1-C2-C3-C4 179°; C4-C5-C6-C7 -113°; C5-C6-C8-S9 97°; C6-C8-S9-N10 -50°; C8-S9-N10-H33 -111°; C13 on C14 axial; C21 on C15 equatorial; F20 on C19 axial | 2.04
- 5: C1-C2-C3-C4 -179°; C4-C5-C6-C7 -122°; C5-C6-C8-S9 -48°; C6-C8-S9-N10 76°; C8-S9-N10-H33 136°; C13 on C14 axial; C21 on C15 equatorial; F20 on C19 axial | 2.16

**C=Cc1cc([C@H](C)[C@]2(S(N)(=O)=O)C[C@H]3[C@@H](SCO[C@H]3F)[C@@H]2Cl)sn1**

- 1: C1-C2-C3-C4 -3°; C4-C5-C6-C7 -129°; C5-C6-C8-S9 -46°; C6-C8-S9-N10 75°; C8-S9-N10-H33 133°; C13 on C14 equatorial; C21 on C15 equatorial; F20 on C19 axial | 0.00
- 2: C1-C2-C3-C4 -177°; C4-C5-C6-C7 -127°; C5-C6-C8-S9 -45°; C6-C8-S9-N10 75°; C8-S9-N10-H33 -95°; C13 on C14 equatorial; C21 on C15 equatorial; F20 on C19 axial | 0.62
- 3: C1-C2-C3-C4 -178°; C4-C5-C6-C7 43°; C5-C6-C8-S9 178°; C6-C8-S9-N10 47°; C8-S9-N10-H33 -138°; C13 on C14 equatorial; C21 on C15 equatorial; F20 on C19 axial | 0.87
- 4: C1-C2-C3-C4 -2°; C4-C5-C6-C7 -132°; C5-C6-C8-S9 -180°; C6-C8-S9-N10 47°; C8-S9-N10-H33 96°; C13 on C14 equatorial; C21 on C15 equatorial; F20 on C19 axial | 0.94